Calculated effects of one substituent (gas phase, 298.15 K, from a machine-learned potential, ±0.019 eV)

**Bond dissociation enthalpy**

| substituent | molecule | product | bond dissociation enthalpy (eV) |
| --- | --- | --- | --- |
| 2-thienyl | CC#CCC(CO)c1cccs1 | [CH2]C#CC + OC[CH]c1cccs1 | 2.805 |
| 4-fluorophenyl | CC#CCC(CO)c1ccc(F)cc1 | [CH2]C#CC + OC[CH]c1ccc(F)cc1 | 2.942 |
| methylthio | CC#CCC(CO)SC | [CH2]C#CC + CS[CH]CO | 3.125 |
| silyl | CC#CCC([SiH3])CO | [CH2]C#CC + OC[CH][SiH3] | 3.200 |
| hydroxy | CC#CCC(O)CO | [CH2]C#CC + O[CH]CO | 3.308 |
| chloro | CC#CCC(Cl)CO | [CH2]C#CC + OC[CH]Cl | 3.406 |
| H | CC#CCCCO | [CH2]C#CC + [CH2]CO | 3.426 |
| cyanomethyl | CC#CCC(CO)CC#N | [CH2]C#CC + N#CC[CH]CO | 3.483 |

| substituent | molecule | product | bond dissociation enthalpy (eV) |
| --- | --- | --- | --- |
| vinyl | C=CCCCCl | C=C[CH]CCCl + [H] | 3.747 |
| isopropenyl | C=C(C)CCCCl | C=C(C)[CH]CCCl + [H] | 3.804 |
| 4-methylphenyl | Cc1ccc(CCCCl)cc1 | Cc1ccc([CH]CCCl)cc1 + [H] | 3.844 |
| 4-chlorophenyl | ClCCCc1ccc(Cl)cc1 | ClCC[CH]c1ccc(Cl)cc1 + [H] | 3.849 |
| methylthio | CSCCCCl | CS[CH]CCCl + [H] | 4.023 |
| cyano | N#CCCCCl | N#C[CH]CCCl + [H] | 4.075 |
| mercapto | SCCCCl | S[CH]CCCl + [H] | 4.110 |
| methoxycarbonyl | COC(=O)CCCCl | COC(=O)[CH]CCCl + [H] | 4.130 |
| carbamoyl | NC(=O)CCCCl | NC(=O)[CH]CCCl + [H] | 4.134 |
| methoxy | COCCCCl | CO[CH]CCCl + [H] | 4.140 |
| oxiranyl | ClCCCC1CO1 | ClCC[CH]C1CO1 + [H] | 4.211 |
| chloro | ClCCCCl | Cl[CH]CCCl + [H] | 4.260 |
| cyclobutyl | ClCCCC1CCC1 | ClCC[CH]C1CCC1 + [H] | 4.268 |
| chloromethyl | ClCCCCCl | ClC[CH]CCCl + [H] | 4.277 |
| ethyl | CCCCCCl | CC[CH]CCCl + [H] | 4.306 |
| benzyl | ClCCCCc1ccccc1 | ClCC[CH]Cc1ccccc1 + [H] | 4.306 |
| trifluoromethoxy | FC(F)(F)OCCCCl | FC(F)(F)O[CH]CCCl + [H] | 4.319 |
| hydroxymethyl | OCCCCCl | OC[CH]CCCl + [H] | 4.327 |
| fluoro | FCCCCl | F[CH]CCCl + [H] | 4.346 |
| cyanomethyl | N#CCCCCCl | N#CC[CH]CCCl + [H] | 4.358 |

**Deprotonation enthalpy**

| substituent | molecule | product | deprotonation enthalpy (eV) |
| --- | --- | --- | --- |
| fluoro | N#CC(O)CF | N#C[C-](O)CF | 15.564 |
| cyano | N#CCC(O)C#N | N#CC[C-](O)C#N | 15.590 |
| 4-nitrophenyl | N#CC(O)Cc1ccc([N+](=O)[O-])cc1 | N#C[C-](O)Cc1ccc([N+](=O)[O-])cc1 | 15.628 |
| cyanomethyl | N#CCCC(O)C#N | N#CCC[C-](O)C#N | 15.742 |
| 4-(trifluoromethyl)phenyl | N#CC(O)Cc1ccc(C(F)(F)F)cc1 | N#C[C-](O)Cc1ccc(C(F)(F)F)cc1 | 15.841 |
| formyl | N#CC(O)CC=O | N#C[C-](O)CC=O | 15.889 |
| difluoromethyl | N#CC(O)CC(F)F | N#C[C-](O)CC(F)F | 15.906 |
| hydroxy | N#CC(O)CO | N#C[C-](O)CO | 15.944 |
| 2-thienyl | N#CC(O)Cc1cccs1 | N#C[C-](O)Cc1cccs1 | 15.974 |
| methoxycarbonyl | COC(=O)CC(O)C#N | COC(=O)C[C-](O)C#N | 16.038 |
| propargyl | C#CCCC(O)C#N | C#CCC[C-](O)C#N | 16.078 |
| phenyl | N#CC(O)Cc1ccccc1 | N#C[C-](O)Cc1ccccc1 | 16.121 |
| 4-methylphenyl | Cc1ccc(CC(O)C#N)cc1 | Cc1ccc(C[C-](O)C#N)cc1 | 16.168 |
| trimethylsilyl | C[Si](C)(C)CC(O)C#N | C[Si](C)(C)C[C-](O)C#N | 16.174 |
| amino | N#CC(O)CN | N#C[C-](O)CN | 16.194 |
| 4-aminophenyl | N#CC(O)Cc1ccc(N)cc1 | N#C[C-](O)Cc1ccc(N)cc1 | 16.221 |
| allyl | C=CCCC(O)C#N | C=CCC[C-](O)C#N | 16.228 |
| methoxymethyl | COCCC(O)C#N | COCC[C-](O)C#N | 16.293 |
| aminomethyl | N#CC(O)CCN | N#C[C-](O)CCN | 16.304 |
| H | CC(O)C#N | C[C-](O)C#N | 16.352 |